# Conformers (computed, isolated molecules, atoms numbered as in the SMILES, hydrogens last, ±0.4 kJ/mol)

## CC(=O)NCCSc1cc(N)n(B(O)O)n1

| conformer | shape | energy above the lowest (kJ/mol) |
| --- | --- | --- |
| 1 | C1-C2-N4-C5 -176°; C2-N4-C5-C6 78°; N4-C5-C6-S7 62°; C5-C6-S7-C8 76°; C6-S7-C8-C9 -178°; hydrogen bond N11-H···O14 2.13 Å; hydrogen bond O15-H···N16 2.21 Å | 0.00 |
| 2 | C1-C2-N4-C5 -179°; C2-N4-C5-C6 79°; N4-C5-C6-S7 -178°; C5-C6-S7-C8 75°; C6-S7-C8-C9 5°; hydrogen bond N11-H···O14 2.16 Å; hydrogen bond O15-H···N16 2.20 Å | 2.12 |
| 3 | C1-C2-N4-C5 -171°; C2-N4-C5-C6 74°; N4-C5-C6-S7 51°; C5-C6-S7-C8 49°; C6-S7-C8-C9 77°; hydrogen bond N11-H···O14 2.12 Å; hydrogen bond O15-H···N16 2.23 Å | 2.77 |
| 4 | C1-C2-N4-C5 172°; C2-N4-C5-C6 -74°; N4-C5-C6-S7 -51°; C5-C6-S7-C8 -48°; C6-S7-C8-C9 -77°; hydrogen bond N11-H···O14 2.12 Å; hydrogen bond O15-H···N16 2.22 Å | 3.37 |
| 5 | C1-C2-N4-C5 178°; C2-N4-C5-C6 -75°; N4-C5-C6-S7 -180°; C5-C6-S7-C8 77°; C6-S7-C8-C9 -176°; hydrogen bond N11-H···O15 2.14 Å; hydrogen bond O14-H···N16 2.20 Å | 3.79 |

## Cc1nc(C#CCC(=O)c2nnns2)ns1

| conformer | shape | energy above the lowest (kJ/mol) |
| --- | --- | --- |
| 1 | C6-C7-C8-O9 -108°; C7-C8-C10-N11 14° | 0.00 |
| 2 | C6-C7-C8-O9 0°; C7-C8-C10-N11 -1° | 0.43 |
| 3 | C6-C7-C8-O9 -110°; C7-C8-C10-N11 15° | 0.76 |
| 4 | C6-C7-C8-O9 -109°; C7-C8-C10-N11 14° | 0.87 |
| 5 | C6-C7-C8-O9 -109°; C7-C8-C10-N11 14° | 1.41 |

## O=C(/C=C(/O)C1CCC1)CF

| conformer | shape | energy above the lowest (kJ/mol) |
| --- | --- | --- |
| 1 | O1-C2-C3-C4 6°; C3-C4-O5-H13 1°; C3-C4-C6-C7 -105°; O1-C2-C10-F11 180° | 0.00 |
| 2 | O1-C2-C3-C4 5°; C3-C4-O5-H13 1°; C3-C4-C6-C7 164°; O1-C2-C10-F11 -179° | 0.04 |
| 3 | O1-C2-C3-C4 3°; C3-C4-O5-H13 -177°; C3-C4-C6-C7 -79°; O1-C2-C10-F11 -180° | 3.89 |
| 4 | O1-C2-C3-C4 -4°; C3-C4-O5-H13 177°; C3-C4-C6-C7 179°; O1-C2-C10-F11 -179° | 10.71 |